Calculated geometry (gas phase, Å, at the energy minimum):

50
C16H26N4O3S
C -1.2570 1.5683 3.5463
O 1.5230 -0.6696 -2.7162
H 3.0444 -1.8503 -0.2481
H 0.3593 -1.0160 2.5493
H -3.1072 -0.6759 -4.4802
N -1.4491 -2.4678 -3.3672
H 3.7337 -0.5088 0.6655
N -0.6215 3.1161 5.2730
C -1.5317 -2.1021 -4.7860
H 1.4703 3.3317 2.6474
C -1.4221 2.1634 4.7927
C 1.3343 0.5389 1.3907
C 0.0293 1.3368 1.3778
O 0.8777 -2.9087 -1.8902
H -2.2369 1.8584 5.4368
H -0.2494 0.2080 -3.8805
C -2.0448 -0.6730 -4.7197
H -1.7625 -0.3087 -0.9669
H 2.1543 1.2294 1.6143
H -1.7245 0.7449 -3.0626
H -2.5780 -2.8222 -0.9058
H -0.8195 -3.2340 -3.1701
C 1.7142 -0.1416 0.0701
H -0.9101 2.9627 0.2941
H -0.7893 0.6317 1.2055
H 1.6827 -0.2549 3.3964
C -0.2049 1.9675 2.7290
C 0.3862 3.4997 4.4832
H 1.0299 4.2747 4.8795
C 1.3652 -0.6095 2.4178
H 1.7873 -2.6119 1.6539
H 0.0837 1.9014 -0.7135
H -2.2088 -2.7759 -5.3068
H 0.1206 -1.5182 0.1712
C 2.3205 -1.6784 1.8327
C 0.0104 2.3808 0.2624
H 0.8475 3.0732 0.3594
C -1.1195 -1.2933 -2.6008
H -0.5556 -2.1356 -5.2813
H 2.0355 0.5602 -0.6943
H -1.9448 0.7989 3.2204
C 0.6321 2.9662 3.2257
H -1.8912 -0.1220 -5.6445
C 2.8266 -1.0939 0.5037
N 0.5309 -0.8386 -0.4613
N -2.0661 -1.1078 -1.5156
C -1.2400 -0.0984 -3.5527
H 3.1409 -1.9107 2.5079
O -1.9316 -2.1891 -0.5807
S 0.6256 -1.4964 -1.9622

Structure: C[C@H](c1ccncc1)[C@H]1CCC[C@H]1NS(=O)(=O)[C@@]1(NO)CCCN1

50
C16H26N4O3S
O 0.0271 -1.5086 1.9541
C 2.4445 0.7603 3.1917
O 1.2231 -1.7497 -0.2179
H 3.9983 1.2692 -0.7349
C 2.5074 0.8288 1.8017
N -1.1889 -2.2432 -1.5908
C 2.0892 1.9873 1.1570
N 2.0171 1.7528 3.9719
H 2.6590 0.1366 -0.9125
H -4.1097 -2.6088 1.5658
H -2.9465 -2.6611 -2.1247
C -2.5628 -4.0838 1.0843
N -2.5974 -1.9127 0.2817
H 2.4517 3.1651 -0.5405
C 0.4696 2.8113 -2.2676
H 0.0121 2.7406 -0.1730
H -0.4432 1.5685 -3.8070
C -1.3168 1.1866 -1.8684
C -0.7563 2.1357 -2.9311
C -1.3141 -2.3986 -0.1417
H 0.5456 0.1412 -1.6380
H 1.3672 2.6434 -2.8621
N -0.3983 0.1460 0.2128
H -1.4963 2.8591 -3.2662
H 1.2905 3.6776 3.9880
H 2.9573 1.3520 -2.1511
C 1.6282 2.8711 3.3494
C 0.6210 2.1639 -0.8794
H 1.3147 3.9665 1.5370
H -0.3262 0.7027 1.0542
H -3.2517 -4.5200 0.3628
H -2.6027 -0.9086 0.4036
H 2.8581 -0.0295 1.2474
H -1.8141 0.3097 -2.2751
H -0.9928 -4.5267 -0.3863
O -2.1200 -3.1478 -2.2009
H -0.4009 -3.8866 1.1533
H -0.2903 -2.6233 -1.8710
H 0.3489 3.8895 -2.1749
C -3.0301 -2.6822 1.4508
H -2.5480 -2.3435 2.3720
H -2.0176 1.7102 -1.2127
C 2.0683 2.1571 -0.3485
H -2.4936 -4.7420 1.9468
C -0.0832 0.8143 -1.0527
C -1.2049 -3.8319 0.4215
S 0.0491 -1.3890 0.5279
C 1.6423 3.0304 1.9723
C 2.9693 1.1670 -1.0776
H 2.7467 -0.1470 3.6981

Structure: C[C@H](c1ccncc1)[C@H]1CCC[C@@H]1NS(=O)(=O)[C@@]1(NO)CCCN1

26
C8H15NO2
N -0.8865 0.8509 0.8219
C -0.1061 -1.8976 3.1047
H 1.9688 2.4344 -1.7956
C -0.4464 0.5070 -0.3282
H 0.7430 -1.9057 3.7807
H -0.7849 -1.0848 3.3651
H -0.4616 2.4112 -1.2266
H -1.1753 0.7846 -2.9968
C 0.3535 -1.6955 1.6879
C -0.1250 0.9853 -2.7859
H 1.6917 2.1485 -0.0708
O -0.8602 2.2495 1.0015
O 1.5095 -1.4635 1.4098
H 0.6145 -1.2100 -0.9558
C 0.0797 1.4751 -1.3565
H 2.1329 0.8065 -1.1285
C -0.3906 -0.9703 -0.6027
H -1.0749 -1.2066 -1.4197
H -1.2194 2.3406 1.8859
H -0.6672 -2.8288 3.1906
C 1.5609 1.7331 -1.0679
H -1.6821 -1.5825 1.0262
H -0.7292 -2.8802 0.3205
C -0.7061 -1.8257 0.6102
H 0.2175 1.7477 -3.4845
H 0.4433 0.0768 -2.9854

Structure: CC(=O)CC/C(=N/O)C(C)C

39
C15H18N2O3S
H 1.4270 2.0321 -0.6730
H 1.2816 3.1200 1.4243
H 0.1476 -0.2030 -1.2454
C 3.1542 1.4597 -1.8338
H 4.0157 0.7947 -1.7591
C 1.1120 -0.6911 -1.1020
N -0.8448 -2.3320 -2.5748
H 2.9138 1.9155 0.2519
H -2.3488 -2.1133 2.2092
H -1.1568 -3.2083 1.4595
H -3.9279 2.2524 0.7089
O -0.6533 -3.9898 -1.1300
C 0.4325 3.0557 2.1013
H -2.1090 3.6959 1.5390
S 1.2074 0.0655 1.5934
C -1.7432 -3.3373 -2.8228
O -1.2427 -1.3677 0.6221
C -2.7129 0.4889 0.6508
C 0.8952 -2.1444 -0.7822
N -1.6860 -4.3455 -1.9996
H -3.4930 -0.1722 0.3006
C -0.6362 2.1460 1.5641
C -2.9452 1.8366 0.8806
O 1.5770 -2.7955 -0.0291
C 1.9608 0.0401 -0.0772
C -1.9177 2.6495 1.3432
H 1.6050 -0.6652 -2.0787
H 2.8681 -0.5401 0.1086
C -0.2229 -2.7965 -1.5353
H 0.8149 2.6869 3.0520
H 2.5658 1.1539 -2.6974
H 0.0311 4.0558 2.2515
H 3.5256 2.4637 -2.0331
H -0.6015 -1.8981 2.5261
C -1.4444 -0.0321 0.8735
C -1.3462 -2.1903 1.7869
C 2.3390 1.4429 -0.5448
C -0.3875 0.7859 1.3011
H -2.4541 -3.3193 -3.6302

Structure: CC[C@H](CC(=O)c1ncno1)Sc1c(C)cccc1OC

26
C13H10O3
H -1.1237 -4.3227 1.9358
C -0.9673 -1.7145 1.0168
H -1.8407 -0.4604 -0.4721
C 0.1651 0.1596 -0.0289
H 2.1469 -1.3633 2.2898
C 0.2170 1.2522 -1.0129
H 2.1616 0.5183 0.6897
H -0.6131 -4.5282 3.6253
C 1.4365 2.6351 -2.6739
O 2.4741 2.8611 -3.2764
C 1.2881 -1.1595 1.6672
H -1.8050 3.7732 -2.3719
C 1.3401 1.5295 -1.7095
C 0.1581 -1.9706 1.7952
C -0.8819 -3.8039 2.8645
O 0.2516 -2.9713 2.7039
H 0.3201 4.2575 -3.6210
C -0.9594 -0.6502 0.1201
O -2.0286 1.9388 -0.6236
H -1.8523 -2.3259 1.0969
H -1.7481 -3.2298 3.1964
C 0.2312 3.4567 -2.9003
C -0.9001 3.1975 -2.2350
H 2.2336 0.9290 -1.6015
C -0.9914 2.1060 -1.2402
C 1.2875 -0.1142 0.7657

Structure: COc1ccc(C2=CC(=O)C=CC2=O)cc1

27
C11H12N2O2
H -1.4029 1.2078 -1.8473
N -0.5249 -0.1649 2.7747
O 0.5612 -1.8946 -4.8607
H 1.2311 3.4092 3.3847
H -2.1213 1.2462 0.4053
C 1.9098 2.5998 3.1495
C -0.6284 -1.7204 -0.3298
O 0.9477 -3.6120 -3.5988
C -0.5862 0.5727 1.7400
H 2.3160 0.9045 1.9963
N 0.5341 -2.4775 -3.7865
C -0.0912 -2.4043 -1.4092
H 0.2791 -3.4129 -1.3163
H -2.4339 -0.3052 1.2023
C -1.6703 0.3049 0.7237
C -1.0333 0.1986 -1.7247
H -0.4328 -0.0097 -3.7920
H 2.8347 2.5490 3.7050
C -0.0350 -1.7622 -2.6382
C -1.1077 -0.4159 -0.4760
C 0.3546 1.7141 1.4070
H 0.5815 1.6625 0.3381
C 1.6174 1.7072 2.2053
C -0.4963 -0.4694 -2.8186
H -0.1884 2.6505 1.5629
H -0.6761 -2.1943 0.6415
H 0.2617 0.1162 3.3617

Structure: C=CCC(=N)Cc1ccc([N+](=O)[O-])cc1